# Heats of reaction (calculated, isolated molecules, 298.15 K, ±0.04 eV)

reaction: type; ΔH (eV)
COCOC(=O)c1cccc(C(C)=O)c1 + hydroxylamine (NO) -> COCOC(=O)c1cccc(C(C)=NO)c1 + water (O): oxime formation; -0.421
COCOC(=O)c1cccc(C(C)=O)c1 + chlorine (ClCl) -> COCOC(=O)c1cc(C(C)=O)ccc1Cl + hydrogen chloride (Cl): chlorination of the aromatic ring; -1.047
COCOC(=O)c1cccc(C(C)C)c1 + methane (C) -> COCOC=O + Cc1cccc(C(C)C)c1: exchange of groups with methane; 0.482
COCOC(=O)c1cccc(C(C)C)c1 + chlorine (ClCl) -> COC(Cl)OC(=O)c1cccc(C(C)C)c1 + hydrogen chloride (Cl): chlorination of a saturated carbon; -1.350